A distorted molecule, calculated positions (Å), displacements from the relaxed shape (Å), forces (kJ/mol/Å, ±0.9) and work on the way back, half of force times distance (kJ/mol). Atoms in the order of the SMILES, hydrogens last

## C/C(O)=C\C(=O)C[N+](=O)[O-]

atom x y z dx dy dz Fx Fy Fz work
C1 -1.506 -1.409 -1.573 -0.045 0.015 -0.028 893.0 130.7 286.0 23.1
C2 -1.240 -1.062 -0.032 -0.044 0.036 0.085 137.0 -76.3 -405.9 21.6
O3 -2.055 -1.770 0.658 0.003 -0.053 -0.051 -104.4 40.1 500.8 14.0
C4 -0.242 -0.305 0.481 -0.017 -0.020 0.120 5.5 104.6 -162.6 10.8
C5 0.678 0.354 -0.446 -0.047 -0.036 0.054 172.7 -1.3 -274.5 11.4
O6 0.874 0.177 -1.721 0.043 -0.059 -0.018 -116.5 42.3 461.8 7.9
C7 1.666 1.354 0.206 -0.052 -0.020 0.075 351.1 237.6 -290.9 22.4
N8 1.388 1.748 1.639 0.021 0.005 0.116 -60.0 66.2 -1090.7 63.7
O9 0.618 2.566 1.812 0.049 -0.090 0.138 -475.1 577.0 228.7 21.8
O10 1.859 0.993 2.286 0.003 -0.082 -0.139 500.2 -739.9 980.9 37.1
H11 -1.310 -0.528 -2.073 0.136 -0.005 0.079 -61.2 150.1 -154.4 10.6
H12 -2.266 -1.969 -1.581 0.153 -0.040 0.043 -626.9 -326.5 -60.5 42.7
H13 -0.625 -2.120 -1.959 0.048 -0.051 -0.029 -150.9 148.8 103.1 8.9
H14 -1.868 -1.462 1.642 -0.022 0.035 0.020 -89.6 -133.8 -236.0 3.7
H15 -0.239 0.036 1.508 -0.081 0.166 0.078 -0.2 -40.4 10.3 2.9
H16 2.833 1.006 0.248 0.130 0.089 0.093 -299.8 19.0 -28.9 20.0
H17 1.770 2.332 -0.468 0.053 0.049 -0.008 -75.0 -197.9 132.6 7.4

Sum of the work: 330.3 kJ/mol. Energy above the relaxed shape: 336.1 kJ/mol